Conformers of CC#C/C(O)=C/C(=O)CC(F)(F)F, computed (isolated molecules, atoms numbered as in the SMILES, hydrogens last, from a machine-learned potential, ±0.1 kcal/mol):

conformer	shape	relative energy (kcal/mol)
1	C3-C4-O5-H17 180°; C4-C6-C7-O8 -1°; C6-C7-C9-C10 -72°; C7-C9-C10-F11 -174°; hydrogen bond O5-H···O8 1.66 Å	0.00
2	C3-C4-O5-H17 180°; C4-C6-C7-O8 0°; C6-C7-C9-C10 11°; C7-C9-C10-F11 56°; hydrogen bond O5-H···O8 1.64 Å	0.47
3	C3-C4-O5-H17 -180°; C4-C6-C7-O8 0°; C6-C7-C9-C10 180°; C7-C9-C10-F11 -61°; hydrogen bond O5-H···O8 1.67 Å	0.81
4	C3-C4-O5-H17 180°; C4-C6-C7-O8 0°; C6-C7-C9-C10 -138°; C7-C9-C10-F11 -69°; hydrogen bond O5-H···O8 1.65 Å	1.08